**Computed conformers (isolated molecules, atoms numbered as in the SMILES, hydrogens last, ±0.1 kcal/mol)**

**CO[C@H]1CCC[C@H]2[C@@H]1[N@]2[C@H](O)NN[C@@](O)(Cc1nnn[nH]1)C(N)=O**

{"conformer": "1", "shape": "C1-O2-C3-C4 68°; C8-N9-C10-O11 -145°; N9-C10-O11-H38 -29°; N9-C10-N12-N13 85°; C10-N12-N13-C14 -95°; hydrogen bond O15-H···N9 1.81 Å; hydrogen bond N21-H···O24 1.88 Å", "delta_e_kcal_per_mol": 0.00}
{"conformer": "2", "shape": "C1-O2-C3-C4 -54°; C8-N9-C10-O11 -47°; N9-C10-O11-H38 95°; N9-C10-N12-N13 66°; C10-N12-N13-C14 -180°; hydrogen bond O15-H···O24 2.06 Å; hydrogen bond N21-H···N9 2.08 Å; hydrogen bond N23-H···N18 2.13 Å", "delta_e_kcal_per_mol": 0.83}
{"conformer": "3", "shape": "C1-O2-C3-C4 66°; C8-N9-C10-O11 -150°; N9-C10-O11-H38 -50°; N9-C10-N12-N13 98°; C10-N12-N13-C14 -93°; hydrogen bond O11-H···O24 1.82 Å; hydrogen bond O15-H···N18 2.00 Å; hydrogen bond N21-H···O2 1.81 Å", "delta_e_kcal_per_mol": 1.50}
{"conformer": "4", "shape": "C1-O2-C3-C4 71°; C8-N9-C10-O11 -36°; N9-C10-O11-H38 -67°; N9-C10-N12-N13 -164°; C10-N12-N13-C14 -149°; hydrogen bond O11-H···N18 2.29 Å; hydrogen bond N21-H···O24 1.91 Å", "delta_e_kcal_per_mol": 4.13}
{"conformer": "5", "shape": "C1-O2-C3-C4 -59°; C8-N9-C10-O11 -150°; N9-C10-O11-H38 140°; N9-C10-N12-N13 160°; C10-N12-N13-C14 98°; hydrogen bond O11-H···N18 1.96 Å", "delta_e_kcal_per_mol": 5.41}

**CO[C@H]1CCC[C@H]2[C@@H]1[N@]2[C@@H](O)NN[C@](O)(Cc1nnn[nH]1)C(N)=O**

{"conformer": "1", "shape": "C1-O2-C3-C4 160°; C8-N9-C10-O11 63°; N9-C10-O11-H38 74°; N9-C10-N12-N13 49°; C10-N12-N13-C14 -104°; hydrogen bond O15-H···N9 1.78 Å", "delta_e_kcal_per_mol": 0.00}
{"conformer": "2", "shape": "C1-O2-C3-C4 72°; C8-N9-C10-O11 67°; N9-C10-O11-H38 74°; N9-C10-N12-N13 54°; C10-N12-N13-C14 -143°; hydrogen bond N13-H···N9 2.22 Å; hydrogen bond O15-H···O24 1.93 Å; hydrogen bond N21-H···O15 2.30 Å; hydrogen bond N23-H···N9 2.03 Å", "delta_e_kcal_per_mol": 0.19}
{"conformer": "3", "shape": "C1-O2-C3-C4 171°; C8-N9-C10-O11 91°; N9-C10-O11-H38 45°; N9-C10-N12-N13 165°; C10-N12-N13-C14 151°; hydrogen bond N12-H···N18 2.29 Å; hydrogen bond N21-H···O24 2.15 Å; hydrogen bond N23-H···O11 2.26 Å", "delta_e_kcal_per_mol": 2.30}
{"conformer": "4", "shape": "C1-O2-C3-C4 170°; C8-N9-C10-O11 78°; N9-C10-O11-H38 79°; N9-C10-N12-N13 179°; C10-N12-N13-C14 56°; hydrogen bond O11-H···O24 1.85 Å; hydrogen bond O15-H···O11 1.71 Å", "delta_e_kcal_per_mol": 3.53}
{"conformer": "5", "shape": "C1-O2-C3-C4 -60°; C8-N9-C10-O11 83°; N9-C10-O11-H38 -154°; N9-C10-N12-N13 -152°; C10-N12-N13-C14 -79°; hydrogen bond O15-H···N18 2.02 Å", "delta_e_kcal_per_mol": 4.38}

**CO[C@H]1CCC[C@H]2[C@@H]1[N@]2[C@@H](O)NN[C@@](O)(Cc1nnn[nH]1)C(N)=O**

{"conformer": "1", "shape": "C1-O2-C3-C4 74°; C8-N9-C10-O11 -14°; N9-C10-O11-H38 158°; N9-C10-N12-N13 -49°; C10-N12-N13-C14 -88°; hydrogen bond O11-H···O24 1.83 Å; hydrogen bond O15-H···O11 2.02 Å; hydrogen bond N23-H···N18 2.24 Å", "delta_e_kcal_per_mol": 0.00}
{"conformer": "2", "shape": "C1-O2-C3-C4 -61°; C8-N9-C10-O11 -32°; N9-C10-O11-H38 -171°; N9-C10-N12-N13 168°; C10-N12-N13-C14 169°; hydrogen bond N12-H···O24 2.18 Å; hydrogen bond O15-H···N18 2.25 Å; hydrogen bond N21-H···O11 2.13 Å", "delta_e_kcal_per_mol": 1.18}
{"conformer": "3", "shape": "C1-O2-C3-C4 73°; C8-N9-C10-O11 84°; N9-C10-O11-H38 -69°; N9-C10-N12-N13 -73°; C10-N12-N13-C14 90°; hydrogen bond O15-H···O24 2.01 Å; hydrogen bond N23-H···O11 2.29 Å", "delta_e_kcal_per_mol": 2.10}
{"conformer": "4", "shape": "C1-O2-C3-C4 159°; C8-N9-C10-O11 78°; N9-C10-O11-H38 55°; N9-C10-N12-N13 68°; C10-N12-N13-C14 108°; hydrogen bond N12-H···O24 2.23 Å; hydrogen bond N21-H···O24 2.25 Å", "delta_e_kcal_per_mol": 3.17}
{"conformer": "5", "shape": "C1-O2-C3-C4 72°; C8-N9-C10-O11 81°; N9-C10-O11-H38 169°; N9-C10-N12-N13 -172°; C10-N12-N13-C14 163°", "delta_e_kcal_per_mol": 5.26}

**CO[C@H]1CCC[C@@H]2[C@H]1[N@]2[C@@H](O)NN[C@@](O)(Cc1nnn[nH]1)C(N)=O**

{"conformer": "1", "shape": "C1-O2-C3-C4 159°; C8-N9-C10-O11 59°; N9-C10-O11-H38 -47°; N9-C10-N12-N13 -41°; C10-N12-N13-C14 -105°; hydrogen bond O11-H···O2 1.76 Å; hydrogen bond N13-H···N9 2.10 Å; hydrogen bond O15-H···O11 1.75 Å", "delta_e_kcal_per_mol": 0.00}
{"conformer": "2", "shape": "C1-O2-C3-C4 177°; C8-N9-C10-O11 83°; N9-C10-O11-H38 82°; N9-C10-N12-N13 -51°; C10-N12-N13-C14 -157°; hydrogen bond O11-H···N18 2.05 Å; hydrogen bond O15-H···O24 2.00 Å", "delta_e_kcal_per_mol": 5.86}
{"conformer": "3", "shape": "C1-O2-C3-C4 65°; C8-N9-C10-O11 74°; N9-C10-O11-H38 -58°; N9-C10-N12-N13 -61°; C10-N12-N13-C14 -100°; hydrogen bond O11-H···O2 1.84 Å; hydrogen bond N13-H···N9 2.25 Å; hydrogen bond O15-H···O11 1.80 Å; hydrogen bond N21-H···O24 1.88 Å", "delta_e_kcal_per_mol": 6.84}
{"conformer": "4", "shape": "C1-O2-C3-C4 74°; C8-N9-C10-O11 -26°; N9-C10-O11-H38 61°; N9-C10-N12-N13 163°; C10-N12-N13-C14 157°; hydrogen bond O11-H···O2 1.87 Å; hydrogen bond N12-H···O24 2.23 Å; hydrogen bond N13-H···O11 2.27 Å", "delta_e_kcal_per_mol": 7.29}

**CO[C@H]1CCC[C@H]2C[C@H](CN)[C@H](C)C[C@@H]21**

{"conformer": "1", "shape": "C1-O2-C3-C4 76°; C8-C9-C10-N11 56°; C9-C10-N11-H32 63°; O2 on C3 equatorial; C8 on C7 equatorial; C14 on C15 equatorial; C6 on C7 equatorial; C10 on C9 axial; C13 on C12 equatorial; C3 on C15 equatorial", "delta_e_kcal_per_mol": 0.00}
{"conformer": "2", "shape": "C1-O2-C3-C4 78°; C8-C9-C10-N11 145°; C9-C10-N11-H32 57°; O2 on C3 equatorial; C8 on C7 equatorial; C14 on C15 equatorial; C6 on C7 equatorial; C10 on C9 axial; C13 on C12 equatorial; C3 on C15 equatorial", "delta_e_kcal_per_mol": 1.13}
{"conformer": "3", "shape": "C1-O2-C3-C4 77°; C8-C9-C10-N11 148°; C9-C10-N11-H32 -65°; O2 on C3 equatorial; C8 on C7 equatorial; C14 on C15 equatorial; C6 on C7 equatorial; C10 on C9 axial; C13 on C12 equatorial; C3 on C15 equatorial", "delta_e_kcal_per_mol": 1.20}
{"conformer": "4", "shape": "C1-O2-C3-C4 -63°; C8-C9-C10-N11 57°; C9-C10-N11-H32 -63°; O2 on C3 equatorial; C8 on C7 equatorial; C14 on C15 equatorial; C6 on C7 equatorial; C10 on C9 axial; C13 on C12 equatorial; C3 on C15 equatorial", "delta_e_kcal_per_mol": 1.89}
{"conformer": "5", "shape": "C1-O2-C3-C4 78°; C8-C9-C10-N11 -65°; C9-C10-N11-H32 -74°; O2 on C3 equatorial; C8 on C7 equatorial; C14 on C15 equatorial; C6 on C7 equatorial; C10 on C9 axial; C13 on C12 equatorial; C3 on C15 equatorial", "delta_e_kcal_per_mol": 2.08}

**CO[C@H]1CCC[C@H]2C[C@H](CN)[C@@H](C)C[C@H]21**

{"conformer": "1", "shape": "C1-O2-C3-C4 169°; C8-C9-C10-N11 -68°; C9-C10-N11-H32 -75°; O2 on C3 equatorial; C8 on C7 equatorial; C14 on C15 axial; C6 on C7 axial; C10 on C9 equatorial; C13 on C12 equatorial; C3 on C15 equatorial", "delta_e_kcal_per_mol": 0.00}
{"conformer": "2", "shape": "C1-O2-C3-C4 170°; C8-C9-C10-N11 -68°; C9-C10-N11-H32 58°; O2 on C3 equatorial; C8 on C7 equatorial; C14 on C15 axial; C6 on C7 axial; C10 on C9 equatorial; C13 on C12 equatorial; C3 on C15 equatorial", "delta_e_kcal_per_mol": 0.15}
{"conformer": "3", "shape": "C1-O2-C3-C4 170°; C8-C9-C10-N11 59°; C9-C10-N11-H32 -59°; O2 on C3 equatorial; C8 on C7 equatorial; C14 on C15 axial; C6 on C7 axial; C10 on C9 equatorial; C13 on C12 equatorial; C3 on C15 equatorial", "delta_e_kcal_per_mol": 0.30}
{"conformer": "4", "shape": "C1-O2-C3-C4 170°; C8-C9-C10-N11 60°; C9-C10-N11-H32 68°; O2 on C3 equatorial; C8 on C7 equatorial; C14 on C15 axial; C6 on C7 axial; C10 on C9 equatorial; C13 on C12 equatorial; C3 on C15 equatorial", "delta_e_kcal_per_mol": 0.45}
{"conformer": "5", "shape": "C1-O2-C3-C4 74°; C8-C9-C10-N11 59°; C9-C10-N11-H32 -74°; O2 on C3 equatorial; C8 on C7 equatorial; C14 on C15 axial; C6 on C7 axial; C10 on C9 equatorial; C13 on C12 equatorial; C3 on C15 equatorial", "delta_e_kcal_per_mol": 0.47}